## Conformers, calculated (isolated molecules, atoms numbered as in the SMILES, hydrogens last, ±0.1 kcal/mol)

### N#Cc1ccc([C@H](O)CC2CCC2)cc1

conformer: shape, relative energy (kcal/mol)
1: C5-C6-C7-O8 -138°; C6-C7-O8-H19 57°; C6-C7-C9-C10 -62°; C7-C9-C10-C11 -66°, 0.00
2: C5-C6-C7-O8 -146°; C6-C7-O8-H19 61°; C6-C7-C9-C10 -176°; C7-C9-C10-C11 66°, 0.10
3: C5-C6-C7-O8 47°; C6-C7-O8-H19 56°; C6-C7-C9-C10 -59°; C7-C9-C10-C11 -175°, 0.27
4: C5-C6-C7-O8 -141°; C6-C7-O8-H19 -171°; C6-C7-C9-C10 -64°; C7-C9-C10-C11 -170°, 0.86
5: C5-C6-C7-O8 43°; C6-C7-O8-H19 57°; C6-C7-C9-C10 -62°; C7-C9-C10-C11 -74°, 1.01

### C=CCN[C@H](CF)C(=O)O

1: C1-C2-C3-N4 -117°; C2-C3-N4-C5 63°; C3-N4-C5-C6 -153°; N4-C5-C6-F7 61°; N4-C5-C8-O9 -167°; hydrogen bond O10-H···N4 1.91 Å, 0.00
2: C1-C2-C3-N4 -121°; C2-C3-N4-C5 -180°; C3-N4-C5-C6 -84°; N4-C5-C6-F7 -53°; N4-C5-C8-O9 168°; hydrogen bond O10-H···N4 1.91 Å, 0.46
3: C1-C2-C3-N4 -125°; C2-C3-N4-C5 69°; C3-N4-C5-C6 38°; N4-C5-C6-F7 56°; N4-C5-C8-O9 157°; hydrogen bond O10-H···N4 1.98 Å, 1.19
4: C1-C2-C3-N4 -120°; C2-C3-N4-C5 -172°; C3-N4-C5-C6 -169°; N4-C5-C6-F7 -64°; N4-C5-C8-O9 13°, 1.86
5: C1-C2-C3-N4 -122°; C2-C3-N4-C5 -78°; C3-N4-C5-C6 -89°; N4-C5-C6-F7 -52°; N4-C5-C8-O9 169°; hydrogen bond O10-H···N4 1.91 Å, 2.22